Conformers (calculated, gas phase, atoms numbered as in the SMILES, hydrogens last, ±0.004 eV)

OB(O)C1=C[C@H]2C=CC[C@@H]1C2:

conformer: shape | ΔE (eV)
1: H12-O1-B2-O3 0°; O1-B2-O3-H13 -178°; O1-B2-C4-C5 -165° | 0.000
2: H12-O1-B2-O3 0°; O1-B2-O3-H13 180°; O1-B2-C4-C5 7° | 0.024
3: H12-O1-B2-O3 -179°; O1-B2-O3-H13 179°; O1-B2-C4-C5 7° | 0.104

CC(=O)Oc1cccnc1-c1ccc(F)cc1:

1: C1-C2-O4-C5 173°; C2-O4-C5-C6 106°; N9-C10-C11-C12 -39° | 0.000
2: C1-C2-O4-C5 179°; C2-O4-C5-C6 75°; N9-C10-C11-C12 43° | 0.034
3: C1-C2-O4-C5 8°; C2-O4-C5-C6 -107°; N9-C10-C11-C12 -148° | 0.146

CC(=O)C/C(=N/O)C(C)(C)C:

1: C1-C2-C4-C5 -176°; C2-C4-C5-N6 -105°; C5-N6-O7-H17 -179°; C4-C5-C8-C9 1° | 0.000
2: C1-C2-C4-C5 -77°; C2-C4-C5-N6 96°; C5-N6-O7-H17 -179°; C4-C5-C8-C9 -130° | 0.012
3: C1-C2-C4-C5 60°; C2-C4-C5-N6 -98°; C5-N6-O7-H17 179°; C4-C5-C8-C9 11° | 0.012

CC(=O)C/C(=N\O)C(C)(C)C:

1: C1-C2-C4-C5 -146°; C2-C4-C5-N6 68°; C5-N6-O7-H17 -178°; C4-C5-C8-C9 176° | 0.000
2: C1-C2-C4-C5 55°; C2-C4-C5-N6 -91°; C5-N6-O7-H17 -177°; C4-C5-C8-C9 -52° | 0.004

NC(=O)[C@H]1CCCCCNC1:

1: H12-N1-C2-O3 -6°; N1-C2-C4-C5 -110°; hydrogen bond N1-H···N10 2.02 Å | 0.000
2: H12-N1-C2-O3 -10°; N1-C2-C4-C5 -73° | 0.043
3: H12-N1-C2-O3 170°; N1-C2-C4-C5 64° | 0.058
4: H12-N1-C2-O3 -7°; N1-C2-C4-C5 -40° | 0.069
5: H12-N1-C2-O3 -172°; N1-C2-C4-C5 -25° | 0.100

FC(F)(F)O/C=C/C=C/c1ccc(Cl)cc1:

1: F1-C2-O5-C6 61°; C2-O5-C6-C7 162°; C6-C7-C8-C9 179°; C8-C9-C10-C11 173° | 0.000
2: F1-C2-O5-C6 62°; C2-O5-C6-C7 -1°; C6-C7-C8-C9 180°; C8-C9-C10-C11 -5° | 0.052
3: F1-C2-O5-C6 -59°; C2-O5-C6-C7 163°; C6-C7-C8-C9 -36°; C8-C9-C10-C11 -17° | 0.122
4: F1-C2-O5-C6 -57°; C2-O5-C6-C7 -8°; C6-C7-C8-C9 -40°; C8-C9-C10-C11 161° | 0.183